Conformers, computed (isolated molecules, atoms numbered as in the SMILES, hydrogens last, from a machine-learned potential, ±0.1 kcal/mol)

OCBC1CCC1:

conformer: shape | relative energy (kcal/mol)
- 1: H8-O1-C2-B3 -17°; O1-C2-B3-C4 -2°; C2-B3-C4-C5 167° | 0.00
- 2: H8-O1-C2-B3 27°; O1-C2-B3-C4 3°; C2-B3-C4-C5 -174° | 0.12
- 3: H8-O1-C2-B3 180°; O1-C2-B3-C4 -179°; C2-B3-C4-C5 126° | 0.36
- 4: H8-O1-C2-B3 -180°; O1-C2-B3-C4 -173°; C2-B3-C4-C5 98° | 0.62
- 5: H8-O1-C2-B3 -179°; O1-C2-B3-C4 -166°; C2-B3-C4-C5 -166° | 0.63

OCBCCO:

- 1: H7-O1-C2-B3 -179°; O1-C2-B3-C4 1°; C2-B3-C4-C5 -172°; B3-C4-C5-O6 -173°; C4-C5-O6-H15 -55° | 0.00
- 2: H7-O1-C2-B3 179°; O1-C2-B3-C4 -1°; C2-B3-C4-C5 180°; B3-C4-C5-O6 -180°; C4-C5-O6-H15 180° | 0.05
- 3: H7-O1-C2-B3 177°; O1-C2-B3-C4 175°; C2-B3-C4-C5 129°; B3-C4-C5-O6 -55°; C4-C5-O6-H15 176° | 0.73
- 4: H7-O1-C2-B3 179°; O1-C2-B3-C4 180°; C2-B3-C4-C5 -1°; B3-C4-C5-O6 -177°; C4-C5-O6-H15 -57° | 1.65